## Deprotonation enthalpies, calculated (isolated molecules, 298.15 K, ±0.6 kcal/mol)

### N#CC(N)CC1CCC1

{"ion_formed": "N#C[C-](N)CC1CCC1", "atom": "C", "deprotonation_enthalpy_kcal_per_mol": 374.9}
{"ion_formed": "N#CC([NH-])CC1CCC1", "atom": "N", "deprotonation_enthalpy_kcal_per_mol": 377.1}

### CC(=O)C1CN(P(C)C)c2nc(Br)sc2C1C(=O)O

{"ion_formed": "CC(=O)C1CN(P(C)C)c2nc(Br)sc2C1C(=O)[O-]", "atom": "O", "deprotonation_enthalpy_kcal_per_mol": 323.7}
{"ion_formed": "CC(=O)C1CN(P(C)C)c2nc(Br)sc2[C-]1C(=O)O", "atom": "C", "deprotonation_enthalpy_kcal_per_mol": 337.3}
{"ion_formed": "[CH2-]C(=O)C1CN(P(C)C)c2nc(Br)sc2C1C(=O)O", "atom": "C", "deprotonation_enthalpy_kcal_per_mol": 351.8}